One bond to hydrogen stretched or pressed: computed positions (Å) and forces (eV/Å, ±0.009); atoms in the order of the SMILES, hydrogens last

molecule	bond	relaxed length (Å)	length (Å)	force on H, away from its neighbour (eV/Å)	energy above the relaxed shape (eV)
CC(=O)C/C=C/Cc1ccc(Cl)cc1	C1–H15	1.09	1.31	-3.94	0.53

# CC(=O)C/C=C/Cc1ccc(Cl)cc1

atom x y z Fx Fy Fz
C1 1.04 3.94 -2.25 1.91 0.58 2.69
C2 0.36 2.61 -2.07 0.15 -0.01 0.21
O3 -0.83 2.52 -1.84 0.01 0.05 -0.04
C4 1.25 1.38 -2.17 0.00 -0.01 -0.01
C5 0.53 0.12 -1.83 0.00 0.03 -0.01
C6 0.90 -0.70 -0.84 0.00 -0.02 0.01
C7 0.14 -1.93 -0.44 -0.01 -0.02 -0.01
C8 -0.45 -1.80 0.94 0.00 0.00 0.00
C9 -1.24 -0.70 1.27 -0.01 0.00 0.01
C10 -1.80 -0.57 2.53 -0.01 0.01 -0.02
C11 -1.56 -1.55 3.48 0.02 -0.03 -0.01
Cl12 -2.26 -1.40 5.06 -0.01 0.00 0.01
C13 -0.78 -2.66 3.19 -0.01 0.01 0.01
C14 -0.23 -2.77 1.91 0.00 0.00 -0.01
H15 1.80 4.18 -1.21 -2.27 -0.72 -3.14
H16 0.30 4.73 -2.34 0.08 0.06 0.16
H17 1.69 3.92 -3.13 0.13 0.03 0.15
H18 2.12 1.53 -1.53 -0.01 0.01 -0.01
H19 1.63 1.36 -3.20 0.00 -0.01 -0.01
H20 -0.36 -0.11 -2.41 0.00 0.00 0.00
H21 1.77 -0.45 -0.24 0.01 0.00 0.00
H22 0.80 -2.80 -0.47 -0.01 0.01 0.00
H23 -0.66 -2.11 -1.17 0.02 0.00 0.01
H24 -1.41 0.07 0.53 0.00 0.00 -0.01
H25 -2.41 0.28 2.78 0.01 0.00 0.00
H26 -0.60 -3.41 3.94 0.00 0.00 -0.01
H27 0.39 -3.63 1.68 0.00 0.01 0.00